## Conformers (calculated, isolated molecules, atoms numbered as in the SMILES, hydrogens last, machine-learned potential, ±0.1 kcal/mol)

### C1C[C@H]2CCO[C@]2(CO[C@@H]2C[C@H]3CCN[C@@H]3N2)C1

conformer: shape | ΔE (kcal/mol)
1: O6-C7-C8-O9 -171°; C7-C8-O9-C10 -175°; C8-O9-C10-C11 -179° | 0.00
2: O6-C7-C8-O9 -176°; C7-C8-O9-C10 -180°; C8-O9-C10-C11 177° | 1.21
3: O6-C7-C8-O9 -76°; C7-C8-O9-C10 177°; C8-O9-C10-C11 176° | 2.01
4: O6-C7-C8-O9 63°; C7-C8-O9-C10 -162°; C8-O9-C10-C11 -168° | 2.76
5: O6-C7-C8-O9 -69°; C7-C8-O9-C10 80°; C8-O9-C10-C11 -111° | 3.40

### C1C[C@H]2CCO[C@@]2(CO[C@H]2C[C@H]3CCN[C@H]3N2)C1

1: O6-C7-C8-O9 176°; C7-C8-O9-C10 -174°; C8-O9-C10-C11 177° | 0.00
2: O6-C7-C8-O9 176°; C7-C8-O9-C10 -178°; C8-O9-C10-C11 178° | 0.85
3: O6-C7-C8-O9 75°; C7-C8-O9-C10 -62°; C8-O9-C10-C11 -166° | 0.99
4: O6-C7-C8-O9 -69°; C7-C8-O9-C10 99°; C8-O9-C10-C11 89° | 1.39

### C1C[C@H]2CCO[C@@]2(CO[C@@H]2C[C@H]3CCN[C@H]3N2)C1

1: O6-C7-C8-O9 -64°; C7-C8-O9-C10 171°; C8-O9-C10-C11 -82° | 0.00
2: O6-C7-C8-O9 177°; C7-C8-O9-C10 178°; C8-O9-C10-C11 -82° | 0.36
3: O6-C7-C8-O9 -176°; C7-C8-O9-C10 177°; C8-O9-C10-C11 54° | 1.65
4: O6-C7-C8-O9 -70°; C7-C8-O9-C10 166°; C8-O9-C10-C11 54° | 2.77
5: O6-C7-C8-O9 176°; C7-C8-O9-C10 179°; C8-O9-C10-C11 -179° | 3.41